Conformers, computed (gas phase, atoms numbered as in the SMILES, hydrogens last, from a machine-learned potential, ±0.1 kcal/mol)

N#CC/C=N/CCc1ccccc1

conformer,shape,relative energy (kcal/mol)
1,C2-C3-C4-N5 -119°; C4-N5-C6-C7 -101°; N5-C6-C7-C8 69°; C6-C7-C8-C9 -91°,0.00
2,C2-C3-C4-N5 132°; C4-N5-C6-C7 -105°; N5-C6-C7-C8 64°; C6-C7-C8-C9 -98°,0.24
3,C2-C3-C4-N5 -130°; C4-N5-C6-C7 108°; N5-C6-C7-C8 -64°; C6-C7-C8-C9 -81°,0.24

C=C/C=C(/[SiH3])C(=O)O

conformer,shape,relative energy (kcal/mol)
1,C1-C2-C3-C4 -180°; C3-C4-C6-O7 0°; C4-C6-O8-H16 180°,0.00
2,C1-C2-C3-C4 -180°; C3-C4-C6-O7 180°; C4-C6-O8-H16 -180°,0.75
3,C1-C2-C3-C4 -179°; C3-C4-C6-O7 -131°; C4-C6-O8-H16 3°,5.77
4,C1-C2-C3-C4 -41°; C3-C4-C6-O7 126°; C4-C6-O8-H16 -178°,6.07
5,C1-C2-C3-C4 41°; C3-C4-C6-O7 73°; C4-C6-O8-H16 -175°,8.14

Cl[C@H]1CCC[C@@H](CCc2ccc3nnncc3c2)CC1

conformer,shape,relative energy (kcal/mol)
1,C5-C6-C7-C8 -56°; C6-C7-C8-C9 -57°; C7-C8-C9-C10 -62°,0.00
2,C5-C6-C7-C8 -67°; C6-C7-C8-C9 -59°; C7-C8-C9-C10 -68°,0.54
3,C5-C6-C7-C8 -164°; C6-C7-C8-C9 177°; C7-C8-C9-C10 -76°,0.58
4,C5-C6-C7-C8 -177°; C6-C7-C8-C9 173°; C7-C8-C9-C10 -77°,1.12
5,C5-C6-C7-C8 -179°; C6-C7-C8-C9 59°; C7-C8-C9-C10 60°,1.20

CO/C(CO)=N/CSC

conformer,shape,relative energy (kcal/mol)
1,C1-O2-C3-C4 176°; O2-C3-C4-O5 -91°; C3-C4-O5-H15 -63°; C3-N6-C7-S8 -77°; N6-C7-S8-C9 -56°,0.00
2,C1-O2-C3-C4 179°; O2-C3-C4-O5 38°; C3-C4-O5-H15 -42°; C3-N6-C7-S8 -74°; N6-C7-S8-C9 -63°,0.72
3,C1-O2-C3-C4 178°; O2-C3-C4-O5 175°; C3-C4-O5-H15 -61°; C3-N6-C7-S8 79°; N6-C7-S8-C9 56°,0.95
4,C1-O2-C3-C4 180°; O2-C3-C4-O5 179°; C3-C4-O5-H15 61°; C3-N6-C7-S8 -78°; N6-C7-S8-C9 179°,1.80